Proton affinities (computed, isolated molecules, 298.15 K, ±2 kJ/mol)

C#CC(C)CN(C)C:

ion formed: atom, proton affinity (kJ/mol)
C#CC(C)C[NH+](C)C: N, 973

C#CC(C)CS:

C#CC(C)C[SH2+]: S, 806

C#CC(C)CS(C)(=O)=O:

C#CC(C)CS(C)(=O)=[OH+]: O, 837

C#CC(C)CSC:

C#CC(C)C[SH+]C: S, 857

C#CCC(C)C(=O)N=[N+]=[N-]:

C#CCC(C)C(=[OH+])N=[N+]=[N-]: O, 847

C#CCC(C)C(=O)OC:

C#CCC(C)C(=[OH+])OC: O, 860
C#CCC(C)C(=O)[OH+]C: O, 789